**Proton affinities of C=C=CCC(N)=O, computed (gas phase, 298.15 K, ±1.8 kJ/mol)**

ion formed: atom | proton affinity (kJ/mol)
C=C=CCC(N)=[OH+]: O | 890.8